**Calculated isomers of C7H11BrO (gas phase, 298.15 K, ±0.8 kJ/mol)**

isomer: relative enthalpy (kJ/mol)
- Br[C@@H]1C[C@H](C2CC2)CO1: 1.8
- Br[C@@H]1C[C@@H](C2CC2)CO1: 0.0